# Computed conformers of COc1ccc(C/C(O)=C\O)cc1 (gas phase, atoms numbered as in the SMILES, hydrogens last, ±0.1 kcal/mol)

conformer: shape | relative energy (kcal/mol)
- 1: C1-O2-C3-C4 -180°; C5-C6-C7-C8 -66°; C6-C7-C8-O9 -54°; C7-C8-O9-H21 35°; C8-C10-O11-H23 -165° | 0.00
- 2: C1-O2-C3-C4 0°; C5-C6-C7-C8 -64°; C6-C7-C8-O9 -58°; C7-C8-O9-H21 37°; C8-C10-O11-H23 172° | 0.24
- 3: C1-O2-C3-C4 0°; C5-C6-C7-C8 -87°; C6-C7-C8-O9 176°; C7-C8-O9-H21 177°; C8-C10-O11-H23 0° | 0.66